Conformers (computed, isolated molecules, atoms numbered as in the SMILES, hydrogens last, from a machine-learned potential, ±0.4 kJ/mol):

CSc1cccc(NC(=O)CC(F)(F)F)c1

conformer: shape | ΔE (kJ/mol)
1: C1-S2-C3-C4 -180°; C6-C7-N8-C9 177°; C7-N8-C9-O10 3°; N8-C9-C11-C12 53°; C9-C11-C12-F13 52° | 0.0
2: C1-S2-C3-C4 -178°; C6-C7-N8-C9 179°; C7-N8-C9-O10 3°; N8-C9-C11-C12 60°; C9-C11-C12-F13 51° | 0.1
3: C1-S2-C3-C4 180°; C6-C7-N8-C9 172°; C7-N8-C9-O10 2°; N8-C9-C11-C12 47°; C9-C11-C12-F13 172° | 0.2
4: C1-S2-C3-C4 -1°; C6-C7-N8-C9 -8°; C7-N8-C9-O10 1°; N8-C9-C11-C12 50°; C9-C11-C12-F13 -68° | 3.5
5: C1-S2-C3-C4 50°; C6-C7-N8-C9 0°; C7-N8-C9-O10 2°; N8-C9-C11-C12 58°; C9-C11-C12-F13 171° | 6.9

CC(=O)Nc1c(C=O)ccc(NC(=O)c2nnc[nH]2)c1CCO

1: C1-C2-N4-C5 165°; C2-N4-C5-C6 -124°; C5-C6-C7-O8 -6°; C10-C11-N12-C13 -11°; C11-N12-C13-O14 -11°; hydrogen bond N4-H···O8 1.91 Å; hydrogen bond N12-H···O23 1.72 Å | 0.0
2: C1-C2-N4-C5 -164°; C2-N4-C5-C6 119°; C5-C6-C7-O8 6°; C10-C11-N12-C13 4°; C11-N12-C13-O14 -1°; hydrogen bond N4-H···O8 1.94 Å; hydrogen bond N12-H···N16 2.27 Å | 19.6
3: C1-C2-N4-C5 170°; C2-N4-C5-C6 55°; C5-C6-C7-O8 -172°; C10-C11-N12-C13 122°; C11-N12-C13-O14 11°; hydrogen bond N4-H···O23 1.87 Å | 25.9
4: C1-C2-N4-C5 164°; C2-N4-C5-C6 -125°; C5-C6-C7-O8 -7°; C10-C11-N12-C13 -25°; C11-N12-C13-O14 5°; hydrogen bond N4-H···O8 1.90 Å; hydrogen bond N12-H···O23 1.83 Å; hydrogen bond N19-H···O23 2.04 Å | 27.4
5: C1-C2-N4-C5 166°; C2-N4-C5-C6 -121°; C5-C6-C7-O8 -9°; C10-C11-N12-C13 -45°; C11-N12-C13-O14 167°; hydrogen bond N4-H···O8 1.94 Å; hydrogen bond N12-H···O23 1.81 Å | 28.7

C[P@@](CNO)[C@@H]1CC[C@H]([C@H](O)c2nc(N)no2)N1

1: C1-P2-C3-N4 -172°; P2-C3-N4-O5 169°; C3-N4-O5-H25 126°; C1-P2-C6-C7 -177°; C8-C9-C10-O11 -68°; hydrogen bond O11-H···N18 2.12 Å | 0.0
2: C1-P2-C3-N4 -84°; P2-C3-N4-O5 -79°; C3-N4-O5-H25 113°; C1-P2-C6-C7 179°; C8-C9-C10-O11 -68°; hydrogen bond O11-H···N18 2.10 Å | 5.8
3: C1-P2-C3-N4 32°; P2-C3-N4-O5 -171°; C3-N4-O5-H25 -121°; C1-P2-C6-C7 -61°; C8-C9-C10-O11 -66°; hydrogen bond O11-H···N18 2.11 Å | 7.0
4: C1-P2-C3-N4 -88°; P2-C3-N4-O5 -79°; C3-N4-O5-H25 110°; C1-P2-C6-C7 -59°; C8-C9-C10-O11 -68°; hydrogen bond O11-H···N18 2.10 Å | 12.0
5: C1-P2-C3-N4 -80°; P2-C3-N4-O5 173°; C3-N4-O5-H25 125°; C1-P2-C6-C7 68°; C8-C9-C10-O11 -176°; hydrogen bond O11-H···N13 2.24 Å | 14.3

CCC(=O)N[C@@H]1CCCSC1

1: C1-C2-C3-O4 39°; C2-C3-N5-C6 -175°; C3-N5-C6-C7 -162°; N5 on C6 equatorial | 0.0
2: C1-C2-C3-O4 -14°; C2-C3-N5-C6 178°; C3-N5-C6-C7 -160°; N5 on C6 equatorial | 0.3
3: C1-C2-C3-O4 -1°; C2-C3-N5-C6 175°; C3-N5-C6-C7 -80°; N5 on C6 equatorial | 2.9
4: C1-C2-C3-O4 2°; C2-C3-N5-C6 12°; C3-N5-C6-C7 -152°; N5 on C6 equatorial | 9.8
5: C1-C2-C3-O4 -92°; C2-C3-N5-C6 11°; C3-N5-C6-C7 -153°; N5 on C6 equatorial | 12.6

C[C@@H](c1cccnc1)c1ccccc1CCc1cccnc1

1: C1-C2-C3-C4 88°; C1-C2-C9-C10 -16°; C13-C14-C15-C16 79°; C14-C15-C16-C17 65°; C15-C16-C17-C18 -85° | 0.0
2: C1-C2-C3-C4 90°; C1-C2-C9-C10 -19°; C13-C14-C15-C16 80°; C14-C15-C16-C17 67°; C15-C16-C17-C18 92° | 0.7
3: C1-C2-C3-C4 -91°; C1-C2-C9-C10 -14°; C13-C14-C15-C16 -74°; C14-C15-C16-C17 176°; C15-C16-C17-C18 -79° | 5.8
4: C1-C2-C3-C4 90°; C1-C2-C9-C10 -20°; C13-C14-C15-C16 94°; C14-C15-C16-C17 -62°; C15-C16-C17-C18 91° | 6.1
5: C1-C2-C3-C4 -82°; C1-C2-C9-C10 -19°; C13-C14-C15-C16 92°; C14-C15-C16-C17 -63°; C15-C16-C17-C18 -81° | 9.8

CCO[C@@]1(NC)CCO[C@@H]1CN[C@@]12CCC[C@@H]1CNCS2

1: C1-C2-O3-C4 175°; C2-O3-C4-N5 177°; O3-C4-N5-C6 -52°; O9-C10-C11-N12 55°; C10-C11-N12-C13 -166°; N12 on C13 axial; C14 on C13 equatorial; C16 on C17 axial; hydrogen bond N12-H···O9 2.25 Å | 0.0
2: C1-C2-O3-C4 101°; C2-O3-C4-N5 176°; O3-C4-N5-C6 63°; O9-C10-C11-N12 48°; C10-C11-N12-C13 99°; N12 on C13 axial; C14 on C13 equatorial; C16 on C17 axial; hydrogen bond N12-H···O9 2.24 Å | 5.9
3: C1-C2-O3-C4 103°; C2-O3-C4-N5 173°; O3-C4-N5-C6 -50°; O9-C10-C11-N12 -69°; C10-C11-N12-C13 169°; N12 on C13 axial; C14 on C13 equatorial; C16 on C17 axial | 5.9
4: C1-C2-O3-C4 176°; C2-O3-C4-N5 -63°; O3-C4-N5-C6 -39°; O9-C10-C11-N12 177°; C10-C11-N12-C13 -90°; N12 on C13 axial; C14 on C13 equatorial; C16 on C17 axial | 9.6
5: C1-C2-O3-C4 97°; C2-O3-C4-N5 56°; O3-C4-N5-C6 50°; O9-C10-C11-N12 71°; C10-C11-N12-C13 -130°; N12 on C13 axial; C14 on C13 equatorial; C16 on C17 axial | 12.0